Calculated electron affinities of radicals (gas phase, 298.15 K, ±0.02 eV)

radical: anion | electron affinity (eV)
CO[C](O)C(=O)CC(C)(C)C: CO[C-](O)C(=O)CC(C)(C)C | 1.229
c1nnc2c(n1)C[N]C1CCCCC21: c1nnc2c(n1)C[N-]C1CCCCC21 | 1.617
CO[CH]C(=O)C=CCC(C)(C)C: CO[CH-]C(=O)C=CCC(C)(C)C | 1.673
NCCC(=N[O])c1ccco1: NCCC(=N[O-])c1ccco1 | 2.048
N=C(C[CH]C(=O)O)OCC1CC1: N=C(C[CH-]C(=O)O)OCC1CC1 | 2.081
[C]#CN1CCN(C(F)(F)F)CC1: [C-]#CN1CCN(C(F)(F)F)CC1 | 2.302
COC(O)C(=O)[CH]C(C)(C)C: COC(O)C(=O)[CH-]C(C)(C)C | 2.417
N#C[CH]N(B(O)O)C(=O)O: N#C[CH-]N(B(O)O)C(=O)O | 2.739
CCNC(=O)[C](C#N)CO: CCNC(=O)[C-](C#N)CO | 2.760
CCNC(=O)C(C#N)C[O]: CCNC(=O)C(C#N)C[O-] | 3.361
CC[N]C(=O)C(C#N)CO: CC[N-]C(=O)C(C#N)CO | 3.618
N=C(CCC([O])=O)OCC1CC1: N=C(CCC(=O)[O-])OCC1CC1 | 3.729
[O]C(=O)N(O)CC(=O)O: O=C(O)CN(O)C(=O)[O-] | 3.968
N#CCN(B([O])O)C(=O)O: N#CCN(B([O-])O)C(=O)O | 4.070
N#CCN(B(O)O)C([O])=O: N#CCN(B(O)O)C(=O)[O-] | 4.542
[O]C(=O)CN(O)C(=O)O: O=C([O-])CN(O)C(=O)O | 4.645